Computed dissociation curves (gas phase, molecules kept rigid in the shapes that they have in contact, zero with the same shapes far apart, ±0.1 kcal/mol)

**ethane (CC) and acetylene (C#C), C···C**

distance (Å): energy (kcal/mol)
- 3.29: -0.3
- 3.49: -0.9
- 3.69: -1.0
- 3.89: -1.0
- 4.09: -0.8
- 4.39: -0.6
- 4.69: -0.4
- 5.19: -0.2
- 5.69: -0.1
- 6.69: -0.1
- 7.69: 0.0
- 9.69: 0.0

**C=C/C=C/C and acetic acid (CC(=O)O), C···H**

- 1.96: -2.9
- 2.16: -4.9
- 2.36: -5.4
- 2.56: -5.1
- 2.76: -4.5
- 3.06: -3.6
- 3.36: -2.7
- 3.86: -1.7
- 4.36: -1.1
- 5.36: -0.4
- 6.36: -0.2
- 8.36: -0.1

**O=[N+]([O-])/C=C/[SiH3] and pyridine (c1ccncc1), Si···N**

- 3.05: -3.5
- 3.25: -5.9
- 3.45: -6.5
- 3.65: -6.1
- 3.85: -5.5
- 4.15: -4.3
- 4.45: -3.3
- 4.95: -2.2
- 5.45: -1.4
- 6.45: -0.7
- 7.45: -0.4
- 9.45: -0.2

**nitromethane (C[N+](=O)[O-]) and hydrazine (NN), N···N**

- 2.63: -3.1
- 2.83: -6.0
- 3.03: -6.6
- 3.23: -6.2
- 3.43: -5.5
- 3.73: -4.3
- 4.03: -3.3
- 4.53: -2.1
- 5.03: -1.4
- 6.03: -0.7
- 7.03: -0.4
- 9.03: -0.2

**CN(C)[C@@H](F)Cl and toluene (Cc1ccccc1), Cl···C**

- 3.31: -3.0
- 3.51: -5.1
- 3.71: -5.6
- 3.91: -5.3
- 4.11: -4.7
- 4.41: -3.7
- 4.71: -2.8
- 5.21: -1.7
- 5.71: -1.1
- 6.71: -0.5
- 7.71: -0.2
- 9.71: -0.1

**ClC/C=C/CCl and ethanol (CCO), Cl···O**

- 3.00: -4.5
- 3.20: -5.9
- 3.40: -6.2
- 3.60: -6.0
- 3.80: -5.5
- 4.10: -4.7
- 4.40: -4.0
- 4.90: -3.0
- 5.40: -2.2
- 6.40: -1.1
- 7.40: -0.6
- 9.40: -0.2